## (AgCl)3 clusters (±0.5 kcal/mol), computed

| isomer | shape | neighbours per atom | relative energy (kcal/mol) |
| --- | --- | --- | --- |
| A | flat | 2.0 | 0 |
| B | long | 1.7 | 43 |
| C | flat | 1.7 | 79 |
| D | flat | 2.7 | 108 |
| E | flat | 1.7 | 111 |

Isomer A (Å):
Cl 1.769 1.590 4.173
Cl -1.200 0.006 0.883
Cl 3.357 0.580 -0.141
Ag 1.023 0.189 0.065
Ag 0.041 0.817 2.739
Ag 2.862 1.169 2.106

Neighbours:
Ag: 3 with 2 Cl
Cl: 3 with 2 Ag

Isomer B (Å):
6
Ag3Cl3
Cl      0.373     -3.761     -0.473
Cl      1.978      0.591     -0.349
Ag     -0.252      0.611      0.375
Ag     -1.495      3.071     -0.300
Cl     -2.469      1.273      0.897
Ag      1.277     -1.678     -0.453

Neighbours:
Ag: 2 with 2 Cl, 1 with 1 Cl
Cl: 2 with 2 Ag, 1 with 1 Ag

Isomer C (Å):
Ag (-0.61, -1.85, 0.42); Cl (1.75, -2.22, 0.48); Ag (-1.37, 0.50, -0.68); Cl (0.40, 1.89, -1.48); Ag (1.34, -0.10, -0.55); Cl (3.59, 0.44, -0.96)

Neighbours:
Ag: 2 with 1 Cl, 1 with 3 Cl
Cl: 2 with 2 Ag, 1 with 1 Ag